Heats of reaction (calculated, gas phase, 298.15 K, ±3 kJ/mol)

reaction                                                                         type                                             reaction enthalpy (kJ/mol)
C[Si](C)(C)C(O)C=C[N+](=O)[O-] + Cl = C[Si](C)(C)C(O)C(Cl)C[N+](=O)[O-]          addition of hydrogen chloride to the C=C bond    -56
C[Si](C)(C)C(O)C=C[N+](=O)[O-] + O = C[Si](C)(C)C(O)CC(O)[N+](=O)[O-]            addition of water to the C=C bond                -59
C[Si](C)(C)C(O)C=C[N+](=O)[O-] + 3 [H][H] = C[Si](C)(C)C(O)C=CN + 2 O            reduction of the nitro group with hydrogen       -453
C[Si](C)(C)C(O)C=C[N+](=O)[O-] + C = C=C[N+](=O)[O-] + CC(O)[Si](C)(C)C          exchange of groups with methane                  36
C[Si](C)(C)C(O)C=C[N+](=O)[O-] + ClCl = C[Si](C)(C)C(O)(Cl)C=C[N+](=O)[O-] + Cl  chlorination of a saturated carbon               -134
C[Si](C)(C)C(O)C=C[N+](=O)[O-] + BrBr = C[Si](C)(C)C(O)C(Br)C(Br)[N+](=O)[O-]    addition of bromine to the C=C bond              -80
C[Si](C)(C)C(O)C=C[N+](=O)[O-] + Cl = C[Si](C)(C)C(O)CC(Cl)[N+](=O)[O-]          addition of hydrogen chloride to the C=C bond    -38
C[Si](C)(C)C(O)C=C[N+](=O)[O-] + [H][H] = C[Si](C)(C)C(O)CC[N+](=O)[O-]          hydrogenation of the C=C bond                    -117
Cc1ccc(C(O)C=CC(=O)O)cc1 + ClCl = Cc1ccc(C(O)(Cl)C=CC(=O)O)cc1 + Cl              chlorination of a saturated carbon               -131
Cc1ccc(C(O)C=CC(=O)O)cc1 + C = Cc1ccc(C)cc1 + O=C(O)C=CCO                        exchange of groups with methane                  24
Cc1ccc(C(O)C=CC(=O)O)cc1 + [H][H] = Cc1ccc(C(O)CCC(=O)O)cc1                      hydrogenation of the C=C bond                    -125
Cc1ccc(C(O)C=CC(=O)O)cc1 + Br = Cc1ccc(C(O)C(Br)CC(=O)O)cc1                      addition of hydrogen bromide to the C=C bond     -71
Cc1ccc(C(O)C=CC(=O)O)cc1 + ClCl = Cc1ccc(C(O)C=CC(=O)O)c(Cl)c1 + Cl              chlorination of the aromatic ring                -122
Cc1ccc(C(O)C=CC(=O)O)cc1 + Cl = Cc1ccc(C(O)CC(Cl)C(=O)O)cc1                      addition of hydrogen chloride to the C=C bond    -47
Cc1ccc(C(O)C=CC(=O)O)cc1 = Cc1ccc(C(=O)C=CC(=O)O)cc1 + [H][H]                    loss of hydrogen from the alcohol                55
Cc1ccc(C(O)C=CC(=O)O)cc1 + C = CC=CC(O)c1ccc(C)cc1 + O=CO                        exchange of groups with methane                  42
Cc1ccc(C(O)C=CCO)cc1 + Br = Cc1ccc(C(O)C(Br)CCO)cc1                              addition of hydrogen bromide to the C=C bond     -83
Cc1ccc(C(O)C=CCO)cc1 + C = CC=CCO + Cc1ccc(CO)cc1                                exchange of groups with methane                  22
Cc1ccc(C(O)C=CCO)cc1 + C=CC=C = Cc1ccc(C(O)C2CC=CCC2CO)cc1                       Diels-Alder reaction with 1,3-butadiene          -174
Cc1ccc(C(O)C=CCO)cc1 + O = Cc1ccc(C(O)CC(O)CO)cc1                                addition of water to the C=C bond                -66
Cc1ccc(C(O)C=CCO)cc1 + Br = Cc1ccc(C(O)CC(Br)CO)cc1                              addition of hydrogen bromide to the C=C bond     -87
Cc1ccc(C(O)C=CCO)cc1 + O[N+](=O)[O-] = Cc1ccc(C(O)C=CCO)cc1[N+](=O)[O-] + O      nitration of the aromatic ring with nitric acid  -121
Cc1ccc(C(O)C=CCO)cc1 + O[N+](=O)[O-] = Cc1ccc(C(O)C=CCO)c([N+](=O)[O-])c1 + O    nitration of the aromatic ring with nitric acid  -120
Cc1ccc(C(O)C=CCO)cc1 + ClCl = Cc1ccc(C(O)(Cl)C=CCO)cc1 + Cl                      chlorination of a saturated carbon               -140
N#CC(O)C=COC(F)(F)F + Cl = N#CC(O)CC(Cl)OC(F)(F)F                                addition of hydrogen chloride to the C=C bond    -68
N#CC(O)C=COC(F)(F)F + C = C=COC(F)(F)F + CC(O)C#N                                exchange of groups with methane                  5
N#CC(O)C=COC(F)(F)F + Br = N#CC(O)C(Br)COC(F)(F)F                                addition of hydrogen bromide to the C=C bond     -73
N#CC(O)C=COC(F)(F)F + [H][H] = N#CC(O)CCOC(F)(F)F                                hydrogenation of the C=C bond                    -136
N#CC(O)C=COC(F)(F)F + BrBr = N#CC(O)C(Br)C(Br)OC(F)(F)F                          addition of bromine to the C=C bond              -105
N#CC(O)C=COC(F)(F)F + O = N#CC(O)C(O)COC(F)(F)F                                  addition of water to the C=C bond                -54
N#CC(O)C=COC(F)(F)F + ClCl = N#CC(O)(Cl)C=COC(F)(F)F + Cl                        chlorination of a saturated carbon               -114
N#CC(O)C=COC(F)(F)F + C=CC=C = N#CC(O)C1CC=CCC1OC(F)(F)F                         Diels-Alder reaction with 1,3-butadiene          -188